Tautomeric equilibria, computed (isolated molecules, 298.15 K, from a machine-learned potential, ±0.02 eV)

| tautomer A | tautomer B | ΔH (A to B) (eV) | ΔG (A to B) (eV) | B at equilibrium (%) |
| --- | --- | --- | --- | --- |
| FC(F)(F)CC=C1CC=CC(=S)C1 | FC(F)(F)CCc1cccc(S)c1 | -1.275 | -1.298 | >99 |
| FC(F)(F)CCC1=CC=CC(=S)C1 | FC(F)(F)CCc1cccc(S)c1 | -1.056 | -1.060 | >99 |
| FC(F)(F)CC=C1C=CC=C(S)C1 | FC(F)(F)CCc1cccc(S)c1 | -1.197 | -1.188 | >99 |
| FC(F)(F)CCC1=CC(=S)CC=C1 | FC(F)(F)CCc1cccc(S)c1 | -1.050 | -1.052 | >99 |